Proton affinities (computed, gas phase, 298.15 K, machine-learned potential, ±2 kJ/mol):

C=CC1CCC(S)CC1

| ion formed | atom | proton affinity (kJ/mol) |
| --- | --- | --- |
| C=CC1CCC([SH2+])CC1 | S | 814.7 |

OCCCOCCl

| ion formed | atom | proton affinity (kJ/mol) |
| --- | --- | --- |
| [OH2+]CCCOCCl | O | 848.3 |
| OCCC[OH+]CCl | O | 848.2 |

FC(F)(F)CNc1cccc(-c2ccccc2)c1

| ion formed | atom | proton affinity (kJ/mol) |
| --- | --- | --- |
| FC(F)(F)C[NH2+]c1cccc(-c2ccccc2)c1 | N | 883.2 |

CC(=O)Nc1ccnc(C=O)n1

| ion formed | atom | proton affinity (kJ/mol) |
| --- | --- | --- |
| CC(=O)Nc1cc[nH+]c(C=O)n1 | N | 927.9 |
| CC(=O)Nc1ccnc(C=O)[nH+]1 | N | 919.9 |
| CC(=[OH+])Nc1ccnc(C=O)n1 | O | 891.9 |
| CC(=O)Nc1ccnc(C=[OH+])n1 | O | 838.3 |